Reaction energies (computed, gas phase, 298.15 K, from a machine-learned potential, ±2 kJ/mol):

{"reaction": "O=CCC=CC1CCC1 + [H][H] -> O=CCCCC1CCC1", "type": "hydrogenation of the C=C bond", "reaction_enthalpy_kj_per_mol": -120.2}